Deprotonation enthalpies (computed, gas phase, 298.15 K, from a machine-learned potential, ±3 kJ/mol)

**C#CCC(C)C(Cc1nnsc1NCCl)C(C)(C)CCl**

| ion formed | atom | deprotonation enthalpy (kJ/mol) |
| --- | --- | --- |
| [C-]#CCC(C)C(Cc1nnsc1NCCl)C(C)(C)CCl | C | 1474 |

**C#CCC(C)c1cccc([Si](C)(C)C)n1**

| ion formed | atom | deprotonation enthalpy (kJ/mol) |
| --- | --- | --- |
| [C-]#CCC(C)c1cccc([Si](C)(C)C)n1 | C | 1570 |